Electron affinities of radicals (computed, isolated molecules, 298.15 K, from a machine-learned potential, ±0.5 kcal/mol)

{"radical": "COc1ccncc1C([O])=O", "anion": "COc1ccncc1C(=O)[O-]", "electron_affinity_kcal_per_mol": 84.8}
{"radical": "[CH2]C(=O)c1cnccc1OC", "anion": "[CH2-]C(=O)c1cnccc1OC", "electron_affinity_kcal_per_mol": 52.2}
{"radical": "COc1ccncc1C[O]", "anion": "COc1ccncc1C[O-]", "electron_affinity_kcal_per_mol": 50.0}